**Heats of reaction (computed, isolated molecules, 298.15 K, ±0.02 eV)**

reaction,type,ΔH (eV)
O=C(O)C1CCN=N1 → C1CN=NC1 + O=C=O,loss of carbon dioxide,-0.341
O=C(O)C1CCN=N1 + CO → COC(=O)C1CCN=N1 + O,esterification with methanol,-0.237